# Conformers (calculated, gas phase, atoms numbered as in the SMILES, hydrogens last, machine-learned potential, ±0.004 eV)

## CC[C@@H]1CC[C@@](O)(C(F)(F)F)[C@@H]1[N+](=O)[O-]

{"conformer": "1", "shape": "C1-C2-C3-C4 -66°; C5-C6-O7-H26 -156°; C5-C6-C8-F9 180°; C6-C12-N13-O14 -29°; hydrogen bond O7-H···O14 1.90 Å", "relative_energy_ev": 0.000}
{"conformer": "2", "shape": "C1-C2-C3-C4 -173°; C5-C6-O7-H26 -56°; C5-C6-C8-F9 -60°; C6-C12-N13-O14 -42°; hydrogen bond O7-H···O14 2.07 Å", "relative_energy_ev": 0.051}
{"conformer": "3", "shape": "C1-C2-C3-C4 -164°; C5-C6-O7-H26 -153°; C5-C6-C8-F9 59°; C6-C12-N13-O14 -41°; hydrogen bond O7-H···O14 1.89 Å", "relative_energy_ev": 0.057}
{"conformer": "4", "shape": "C1-C2-C3-C4 -65°; C5-C6-O7-H26 -56°; C5-C6-C8-F9 59°; C6-C12-N13-O14 142°; hydrogen bond O7-H···O15 2.06 Å", "relative_energy_ev": 0.060}
{"conformer": "5", "shape": "C1-C2-C3-C4 -179°; C5-C6-O7-H26 -179°; C5-C6-C8-F9 -61°; C6-C12-N13-O14 -72°", "relative_energy_ev": 0.100}

## CC[C@@H]1CC[C@@](O)(C(F)(F)F)[C@H]1[N+](=O)[O-]

{"conformer": "1", "shape": "C1-C2-C3-C4 -68°; C5-C6-O7-H26 -161°; C5-C6-C8-F9 178°; C6-C12-N13-O14 -62°; hydrogen bond O7-H···O14 2.20 Å", "relative_energy_ev": 0.000}
{"conformer": "2", "shape": "C1-C2-C3-C4 178°; C5-C6-O7-H26 -164°; C5-C6-C8-F9 -58°; C6-C12-N13-O14 -68°; hydrogen bond O7-H···O14 2.28 Å", "relative_energy_ev": 0.016}
{"conformer": "3", "shape": "C1-C2-C3-C4 -171°; C5-C6-O7-H26 58°; C5-C6-C8-F9 176°; C6-C12-N13-O14 -105°", "relative_energy_ev": 0.042}
{"conformer": "4", "shape": "C1-C2-C3-C4 -63°; C5-C6-O7-H26 59°; C5-C6-C8-F9 -66°; C6-C12-N13-O14 75°", "relative_energy_ev": 0.047}

## CC[C@@H]1CC[C@](O)(C(F)(F)F)[C@@H]1[N+](=O)[O-]

{"conformer": "1", "shape": "C1-C2-C3-C4 -177°; C5-C6-O7-H26 -179°; C5-C6-C8-F9 56°; C6-C12-N13-O14 119°", "relative_energy_ev": 0.000}
{"conformer": "2", "shape": "C1-C2-C3-C4 -177°; C5-C6-O7-H26 -58°; C5-C6-C8-F9 66°; C6-C12-N13-O14 120°", "relative_energy_ev": 0.001}
{"conformer": "3", "shape": "C1-C2-C3-C4 -64°; C5-C6-O7-H26 -57°; C5-C6-C8-F9 -176°; C6-C12-N13-O14 119°", "relative_energy_ev": 0.011}
{"conformer": "4", "shape": "C1-C2-C3-C4 60°; C5-C6-O7-H26 -58°; C5-C6-C8-F9 67°; C6-C12-N13-O14 126°", "relative_energy_ev": 0.142}

## CC[C@@]1(C(=O)Oc2ccnnc2)SC[C@@H](C)[C@@]1(CCO)SC

{"conformer": "1", "shape": "C1-C2-C3-C4 -59°; C2-C3-C4-O5 148°; C3-C4-O6-C7 -171°; C4-O6-C7-C8 119°; C15-C17-C18-C19 -179°", "relative_energy_ev": 0.000}
{"conformer": "2", "shape": "C1-C2-C3-C4 -83°; C2-C3-C4-O5 -155°; C3-C4-O6-C7 -176°; C4-O6-C7-C8 53°; C15-C17-C18-C19 -171°", "relative_energy_ev": 0.053}
{"conformer": "3", "shape": "C1-C2-C3-C4 -58°; C2-C3-C4-O5 138°; C3-C4-O6-C7 178°; C4-O6-C7-C8 170°; C15-C17-C18-C19 49°", "relative_energy_ev": 0.130}
{"conformer": "4", "shape": "C1-C2-C3-C4 -63°; C2-C3-C4-O5 157°; C3-C4-O6-C7 -176°; C4-O6-C7-C8 43°; C15-C17-C18-C19 59°", "relative_energy_ev": 0.183}
{"conformer": "5", "shape": "C1-C2-C3-C4 70°; C2-C3-C4-O5 0°; C3-C4-O6-C7 -180°; C4-O6-C7-C8 -29°; C15-C17-C18-C19 -59°", "relative_energy_ev": 0.227}